# Isomers (computed, gas phase, 298.15 K)

## C13H15N5O5S (±0.04 eV)

isomer: relative enthalpy (eV)
- CN(C)c1ccc(NOC(=O)Oc2ccnnc2)c(S(N)(=O)=O)c1: 0.000
- CO[C@@H]1CO[C@]2(C(=O)Oc3cnnc4nnoc34)CNCS[C@H]2C1: 0.808

## C10H8N2O3 (±0.03 eV)

- O=C1CC(=O)N(c2ccccc2)C(=O)N1: 0.000
- COC(=O)c1ccc2nc(C=O)[nH]c2c1: 0.910
- N#Cc1ccc(N(C(=O)O)[C@@H]2CO2)cc1: 2.245
- O=[N+]([O-])[C@@H](O)c1ccc2cnccc2c1: 3.925
- Cc1cc(-c2ccc([N+](=O)[O-])cc2)no1: 5.127
- N#Cc1ccc(CO/C=C/[N+](=O)[O-])cc1: 5.290

## C11H10N2 (±0.02 eV)

- N#CCCC#Cc1ccc(N)cc1: 0.000
- N#CCC=C=Cc1ccc(N)cc1: 0.049
- C#C[C@@](N)(C#N)Cc1ccccc1: 0.586

## C4H5N3O3 (±0.009 eV)

- OCc1nnc(/C=N/O)o1: 0.000
- OCc1nnc(/C=N\O)o1: 0.061

## C10H18S (±0.009 eV)

- C=C[C@@H](CC)C[C@H](C=C)SC: 0.000
- C=C[C@@H](CC)C[C@@H](C=C)SC: 0.013

## C10H9F2NO (±0.01 eV)

- Cc1ccc(/N=C/[C@@]2(F)CO2)cc1F: 0.000
- Cc1ccc(/N=C\[C@@]2(F)CO2)cc1F: 0.129

## C6H8F3NS (±0.02 eV)

- N#CCC[C@@H](CS)C(F)(F)F: 0.000
- C=C[C@@H](S/C=C\N)C(F)(F)F: 0.987
- C=C[C@@H](N/C=C\S)C(F)(F)F: 1.144

## C13H14N2O2S (±0.03 eV)

- CO[C@H]1C[C@@H](C(=O)Nc2ccc3sncc3c2)C1: 0.000
- OC[C@@H]1CCc2nsc(COc3cccnc3)c21: 0.221
- CO[C@@H](Oc1ccccc1)c1cnc(SC)cn1: 0.353